Computed forces (±0.2 kcal/mol/Å), one bond to hydrogen stretched or pressed. Atoms in the order of the SMILES, hydrogens last

molecule,bond,relaxed length (Å),length (Å),"force on H, away from its neighbour (kcal/mol/Å)",energy above the relaxed shape (kcal/mol)
O=C(O)[C@@H](O)N[C@H]1CO1,N6–H13,1.009,1.211,-111.3,13.9
Cc1ccc([C@@H]2CC[C@H]2P(C)C)cc1,C11–H27,1.092,1.310,-88.5,11.9